## Calculated enthalpies of homolysis (gas phase, 298.15 K, ±0.5 kcal/mol)

### CN(C)C1CCCCO1

| bond | radicals formed | enthalpy of homolysis (kcal/mol) |
| --- | --- | --- |
| C-N | [CH3] + C[N]C1CCCCO1 | 79.9 |
| C-N | C[N]C + [CH]1CCCCO1 | 80.9 |
| C-H | [CH2]N(C)C1CCCCO1 + [H] | 93.7 |
| C-H | CN(C)[C]1CCCCO1 + [H] | 93.0 |
| C-H | CN(C)C1[CH]CCCO1 + [H] | 99.7 |
| C-H | CN(C)C1C[CH]CCO1 + [H] | 99.1 |
| C-H | CN(C)C1CC[CH]CO1 + [H] | 100.4 |
| C-H | CN(C)C1CCC[CH]O1 + [H] | 95.7 |

### COC(=O)C1CCN(C(C)=O)C1

| bond | radicals formed | enthalpy of homolysis (kcal/mol) |
| --- | --- | --- |
| C-O | [CH3] + CC(=O)N1CCC(C([O])=O)C1 | 88.4 |
| C-O | C[O] + CC(=O)N1CCC([C]=O)C1 | 101.0 |
| C-C | CO[C]=O + CC(=O)N1C[CH]CC1 | 92.2 |
| C-N | COC(=O)C1CC[N]C1 + C[C]=O | 90.3 |
| C-C | COC(=O)C1CCN([C]=O)C1 + [CH3] | 88.2 |
| C-H | [CH2]OC(=O)C1CCN(C(C)=O)C1 + [H] | 99.7 |
| C-H | COC(=O)[C]1CCN(C(C)=O)C1 + [H] | 91.6 |
| C-H | COC(=O)C1[CH]CN(C(C)=O)C1 + [H] | 100.3 |
| C-H | COC(=O)C1C[CH]N(C(C)=O)C1 + [H] | 91.6 |
| C-H | [CH2]C(=O)N1CCC(C(=O)OC)C1 + [H] | 98.6 |
| C-H | COC(=O)C1[CH]N(C(C)=O)CC1 + [H] | 91.3 |

### N#CC1CCC(C(F)=CC2CCCC2)C1

| bond | radicals formed | enthalpy of homolysis (kcal/mol) |
| --- | --- | --- |
| C-C | [C]#N + FC(=CC1CCCC1)C1C[CH]CC1 | 118.2 |
| C-C | N#CC1C[CH]CC1 + F[C]=CC1CCCC1 | 103.1 |
| C-F | N#CC1CCC([C]=CC2CCCC2)C1 + [F] | 124.9 |
| C-C | [CH]=C(F)C1CCC(C#N)C1 + [CH]1CCCC1 | 101.5 |
| C-H | N#C[C]1CCC(C(F)=CC2CCCC2)C1 + [H] | 88.4 |
| C-H | N#CC1[CH]CC(C(F)=CC2CCCC2)C1 + [H] | 98.1 |
| C-H | N#CC1C[CH]C(C(F)=CC2CCCC2)C1 + [H] | 97.7 |
| C-H | N#CC1CC[C](C(F)=CC2CCCC2)C1 + [H] | 83.5 |
| C-H | N#CC1CCC(C(F)=[C]C2CCCC2)C1 + [H] | 111.9 |
| C-H | N#CC1CCC(C(F)=C[C]2CCCC2)C1 + [H] | 82.9 |
| C-H | N#CC1CCC(C(F)=CC2[CH]CCC2)C1 + [H] | 97.6 |
| C-H | N#CC1CCC(C(F)=CC2C[CH]CC2)C1 + [H] | 96.3 |
| C-H | N#CC1[CH]C(C(F)=CC2CCCC2)CC1 + [H] | 99.6 |